Computed isomers (isolated molecules, 298.15 K)

C9H13NO2 (±0.2 kcal/mol):

isomer: relative enthalpy (kcal/mol)
- C=C(C)/C=C/C(=O)CNC(C)=O: 0.0
- C=C(C)/C=C\C(=O)CNC(C)=O: 6.6

C7H9F3OS (±0.2 kcal/mol):

- FC(F)(F)OC[C@H]1CC[C@H]2S[C@@H]12: 0.0
- FC(F)(F)OC[C@H]1CC[C@@H]2S[C@H]12: 1.3

C8H7F (±0.19 kcal/mol):

- F[C@H]1C=CC2=CC=C[C@@H]21: 0.0
- F[C@H]1C=CC2=CC=C[C@H]21: 1.9

C7H11F2NO2 (±0.2 kcal/mol):

- CN(C)[C@H]1COC(=O)[C@@H]1C(F)F: 0.0
- CN(C)[C@H]1COC(=O)[C@H]1C(F)F: 3.1

C6H5F2N5 (±0.6 kcal/mol):

- N#Cc1ncnc([C@H](N)C(F)F)n1: 0.0
- C#Cc1nnnc(NC(F)F)c1N: 57.4

C15H22N6O2S (±0.3 kcal/mol):

- C[C@H]1S[C@H]([C@@H](O)c2ccc(NN)[nH]2)CC[C@H]1NC(=O)c1ncc[nH]1: 0.0
- C[C@H]1S[C@H]([C@H](O)c2ccc(NN)[nH]2)CC[C@H]1NC(=O)c1ncc[nH]1: 1.4